## Bond strengths, calculated (gas phase, 298.15 K, from a machine-learned potential, ±0.6 kcal/mol)

### C=Cc1cc(NC(C)=O)c(S(C)(=O)=O)o1

| bond | radicals formed | bond dissociation enthalpy (kcal/mol) |
| --- | --- | --- |
| C-C | vinyl radical ([CH]=C) + CC(=O)Nc1c[c]oc1S(C)(=O)=O | 126.8 |
| C-N | C=Cc1c[c]c(S(C)(=O)=O)o1 + CC([NH])=O | 122.1 |
| C-N | C=Cc1cc([NH])c(S(C)(=O)=O)o1 + acetyl radical (C[C]=O) | 86.9 |
| C-C | C=Cc1cc(N[C]=O)c(S(C)(=O)=O)o1 + methyl radical ([CH3]) | 90.1 |
| C-S | C=Cc1cc(NC(C)=O)[c]o1 + C[S](=O)=O | 92.9 |
| C-S | C=Cc1cc(NC(C)=O)c([S](=O)=O)o1 + methyl radical ([CH3]) | 72.7 |
| C-H | [CH]=Cc1cc(NC(C)=O)c(S(C)(=O)=O)o1 + hydrogen atom ([H]) | 113.0 |
| C-H | C=[C]c1cc(NC(C)=O)c(S(C)(=O)=O)o1 + hydrogen atom ([H]) | 104.4 |
| C-H | C=Cc1[c]c(NC(C)=O)c(S(C)(=O)=O)o1 + hydrogen atom ([H]) | 120.7 |
| N-H | C=Cc1cc([N]C(C)=O)c(S(C)(=O)=O)o1 + hydrogen atom ([H]) | 99.9 |
| C-H | [CH2]C(=O)Nc1cc(C=C)oc1S(C)(=O)=O + hydrogen atom ([H]) | 97.9 |
| C-H | [CH2]S(=O)(=O)c1oc(C=C)cc1NC(C)=O + hydrogen atom ([H]) | 103.1 |

### C=Cc1cc(OC(C)=O)c(C(N)=O)o1

| bond | radicals formed | bond dissociation enthalpy (kcal/mol) |
| --- | --- | --- |
| C-C | vinyl radical ([CH]=C) + CC(=O)Oc1c[c]oc1C(N)=O | 126.3 |
| C-O | C=Cc1c[c]c(C(N)=O)o1 + CC([O])=O | 105.2 |
| C-O | C=Cc1cc([O])c(C(N)=O)o1 + acetyl radical (C[C]=O) | 68.5 |
| C-C | C=Cc1cc(O[C]=O)c(C(N)=O)o1 + methyl radical ([CH3]) | 95.4 |
| C-C | C=Cc1cc(OC(C)=O)[c]o1 + N[C]=O | 110.5 |
| C-N | C=Cc1cc(OC(C)=O)c([C]=O)o1 + amino radical ([NH2]) | 100.4 |
| C-H | [CH]=Cc1cc(OC(C)=O)c(C(N)=O)o1 + hydrogen atom ([H]) | 112.6 |
| C-H | C=[C]c1cc(OC(C)=O)c(C(N)=O)o1 + hydrogen atom ([H]) | 103.0 |
| C-H | C=Cc1[c]c(OC(C)=O)c(C(N)=O)o1 + hydrogen atom ([H]) | 121.5 |
| C-H | [CH2]C(=O)Oc1cc(C=C)oc1C(N)=O + hydrogen atom ([H]) | 99.2 |
| N-H | C=Cc1cc(OC(C)=O)c(C([NH])=O)o1 + hydrogen atom ([H]) | 113.2 |

### C=Cc1cc(S(C)(=O)=O)oc1CC

| bond | radicals formed | bond dissociation enthalpy (kcal/mol) |
| --- | --- | --- |
| C-C | vinyl radical ([CH]=C) + CCc1[c]cc(S(C)(=O)=O)o1 | 124.0 |
| C-S | C=Cc1c[c]oc1CC + C[S](=O)=O | 86.8 |
| C-S | C=Cc1cc([S](=O)=O)oc1CC + methyl radical ([CH3]) | 73.0 |
| C-C | C=Cc1[c]oc(S(C)(=O)=O)c1 + ethyl radical ([CH2]C) | 113.2 |
| C-C | [CH2]c1oc(S(C)(=O)=O)cc1C=C + methyl radical ([CH3]) | 73.3 |
| C-H | [CH]=Cc1cc(S(C)(=O)=O)oc1CC + hydrogen atom ([H]) | 111.8 |
| C-H | C=[C]c1cc(S(C)(=O)=O)oc1CC + hydrogen atom ([H]) | 105.4 |
| C-H | C=Cc1[c]c(S(C)(=O)=O)oc1CC + hydrogen atom ([H]) | 121.2 |
| C-H | [CH2]S(=O)(=O)c1cc(C=C)c(CC)o1 + hydrogen atom ([H]) | 103.9 |
| C-H | C=Cc1cc(S(C)(=O)=O)oc1[CH]C + hydrogen atom ([H]) | 82.6 |
| C-H | [CH2]Cc1oc(S(C)(=O)=O)cc1C=C + hydrogen atom ([H]) | 102.8 |

### C=Cc1cc([N+](=O)[O-])c(N)o1

| bond | radicals formed | bond dissociation enthalpy (kcal/mol) |
| --- | --- | --- |
| C-C | vinyl radical ([CH]=C) + Nc1o[c]cc1[N+](=O)[O-] | 128.8 |
| C-N | C=Cc1cc([N+](=O)[O-])[c]o1 + amino radical ([NH2]) | 121.7 |
| C-H | [CH]=Cc1cc([N+](=O)[O-])c(N)o1 + hydrogen atom ([H]) | 112.8 |
| C-H | C=[C]c1cc([N+](=O)[O-])c(N)o1 + hydrogen atom ([H]) | 103.9 |
| C-H | C=Cc1[c]c([N+](=O)[O-])c(N)o1 + hydrogen atom ([H]) | 122.3 |
| N-H | C=Cc1cc([N+](=O)[O-])c([NH])o1 + hydrogen atom ([H]) | 83.8 |
| C-N | C=Cc1c[c]c(N)o1 + O=[N+][O-] | 85.8 |

### C=Cc1oc(Br)cc1N(C)C

| bond | radicals formed | bond dissociation enthalpy (kcal/mol) |
| --- | --- | --- |
| C-C | vinyl radical ([CH]=C) + CN(C)c1[c]oc(Br)c1 | 119.7 |
| C-Br | C=Cc1o[c]cc1N(C)C + bromine atom ([Br]) | 85.4 |
| C-N | C=Cc1[c]cc(Br)o1 + C[N]C | 99.2 |
| C-N | C=Cc1oc(Br)cc1[N]C + methyl radical ([CH3]) | 62.6 |
| C-H | [CH]=Cc1oc(Br)cc1N(C)C + hydrogen atom ([H]) | 112.9 |
| C-H | C=[C]c1oc(Br)cc1N(C)C + hydrogen atom ([H]) | 101.9 |
| C-H | C=Cc1oc(Br)[c]c1N(C)C + hydrogen atom ([H]) | 120.6 |
| C-H | [CH2]N(C)c1cc(Br)oc1C=C + hydrogen atom ([H]) | 91.3 |

### C=Cc1oc(C(N)=O)cc1C(F)(F)F

| bond | radicals formed | bond dissociation enthalpy (kcal/mol) |
| --- | --- | --- |
| C-C | vinyl radical ([CH]=C) + NC(=O)c1cc(C(F)(F)F)[c]o1 | 127.2 |
| C-C | C=Cc1o[c]cc1C(F)(F)F + N[C]=O | 110.0 |
| C-N | C=Cc1oc([C]=O)cc1C(F)(F)F + amino radical ([NH2]) | 100.7 |
| C-C | C=Cc1[c]cc(C(N)=O)o1 + F[C](F)F | 115.9 |
| C-F | C=Cc1oc(C(N)=O)cc1[C](F)F + fluorine atom ([F]) | 118.1 |
| C-H | [CH]=Cc1oc(C(N)=O)cc1C(F)(F)F + hydrogen atom ([H]) | 112.6 |
| C-H | C=[C]c1oc(C(N)=O)cc1C(F)(F)F + hydrogen atom ([H]) | 103.2 |
| N-H | C=Cc1oc(C([NH])=O)cc1C(F)(F)F + hydrogen atom ([H]) | 112.9 |
| C-H | C=Cc1oc(C(N)=O)[c]c1C(F)(F)F + hydrogen atom ([H]) | 122.9 |